## Computed conformers (gas phase, atoms numbered as in the SMILES, hydrogens last, ±0.1 kcal/mol)

### CC(=O)NC[C@@H](Cl)C#N

| conformer | shape | relative energy (kcal/mol) |
| --- | --- | --- |
| 1 | C1-C2-N4-C5 177°; C2-N4-C5-C6 -73°; N4-C5-C6-Cl7 179° | 0.00 |
| 2 | C1-C2-N4-C5 178°; C2-N4-C5-C6 -74°; N4-C5-C6-Cl7 179° | 0.10 |
| 3 | C1-C2-N4-C5 -174°; C2-N4-C5-C6 69°; N4-C5-C6-Cl7 61° | 0.38 |
| 4 | C1-C2-N4-C5 174°; C2-N4-C5-C6 -110°; N4-C5-C6-Cl7 -66° | 1.90 |
| 5 | C1-C2-N4-C5 -177°; C2-N4-C5-C6 111°; N4-C5-C6-Cl7 -63° | 2.06 |

### O=C(O)CC[C@@H](O)[C@@H](O)S

| conformer | shape | relative energy (kcal/mol) |
| --- | --- | --- |
| 1 | O1-C2-O3-H11 0°; O1-C2-C4-C5 4°; C2-C4-C5-C6 72°; C4-C5-C6-O7 64°; C5-C6-O7-H17 66°; hydrogen bond O9-H···O7 2.21 Å | 0.00 |
| 2 | O1-C2-O3-H11 0°; O1-C2-C4-C5 1°; C2-C4-C5-C6 -171°; C4-C5-C6-O7 -179°; C5-C6-O7-H17 179° | 0.62 |
| 3 | O1-C2-O3-H11 -1°; O1-C2-C4-C5 -15°; C2-C4-C5-C6 77°; C4-C5-C6-O7 -25°; C5-C6-O7-H17 -52°; hydrogen bond O7-H···O1 1.95 Å; hydrogen bond O9-H···O7 2.24 Å | 0.98 |
| 4 | O1-C2-O3-H11 0°; O1-C2-C4-C5 -5°; C2-C4-C5-C6 -65°; C4-C5-C6-O7 163°; C5-C6-O7-H17 176° | 1.79 |
| 5 | O1-C2-O3-H11 0°; O1-C2-C4-C5 98°; C2-C4-C5-C6 -179°; C4-C5-C6-O7 61°; C5-C6-O7-H17 65°; hydrogen bond O9-H···O7 2.22 Å | 1.89 |